Enthalpies of isomers, calculated (isolated molecules, 298.15 K)

C12H14N2Si (±0.011 eV)

{"isomer": "C=C[C@@H]([SiH3])N/C=C\\c1ccc(C#N)cc1", "enthalpy_above_the_lowest_of_these_ev": 0.064}
{"isomer": "C=C[C@@H]([SiH3])N/C=C/c1ccc(C#N)cc1", "enthalpy_above_the_lowest_of_these_ev": 0.000}

C15H19N5S (±0.04 eV)

{"isomer": "CCN(C)c1cc(C#Cn2ncnc2S)cc(NC)c1C", "enthalpy_above_the_lowest_of_these_ev": 0.842}
{"isomer": "C[C@@]1(Cc2ccnnc2)CNCS[C@H]1/C=N/c1cc[nH]c1", "enthalpy_above_the_lowest_of_these_ev": 0.000}